Proton affinities, calculated (gas phase, 298.15 K, machine-learned potential, ±0.5 kcal/mol)

**CC(O)C(=O)OCCN**

| ion formed | atom | proton affinity (kcal/mol) |
| --- | --- | --- |
| CC(O)C(=O)OCC[NH3+] | N | 221.0 |

**CP(C)c1nc[nH]n1**

| ion formed | atom | proton affinity (kcal/mol) |
| --- | --- | --- |
| C[PH+](C)c1nc[nH]n1 | P | 226.8 |
| CP(C)c1n[nH]c[nH+]1 | N | 220.0 |
| CP(C)c1nc[nH][nH+]1 | N | 210.4 |

**C1CCC2SCSC2C1**

| ion formed | atom | proton affinity (kcal/mol) |
| --- | --- | --- |
| C1CCC2[SH+]CSC2C1 | S | 202.4 |

**C#Cc1cccc2ccc(CO)cc12**

| ion formed | atom | proton affinity (kcal/mol) |
| --- | --- | --- |
| C#Cc1cccc2ccc(C[OH2+])cc12 | O | 192.9 |

**NC(CO)C(=O)NCO**

| ion formed | atom | proton affinity (kcal/mol) |
| --- | --- | --- |
| [NH3+]C(CO)C(=O)NCO | N | 219.1 |
| NC(CO)C(=[OH+])NCO | O | 217.4 |

**CC(=O)NCCCBr**

| ion formed | atom | proton affinity (kcal/mol) |
| --- | --- | --- |
| CC(=[OH+])NCCCBr | O | 215.8 |

**C#CCCC(S)CC=O**

| ion formed | atom | proton affinity (kcal/mol) |
| --- | --- | --- |
| C#CCCC([SH2+])CC=O | S | 198.7 |
| C#CCCC(S)CC=[OH+] | O | 196.2 |